## Effects of one substituent (calculated, gas phase, 298.15 K, ±0.02 eV)

### Bond dissociation enthalpy

substituent,molecule,product,bond dissociation enthalpy (eV)
allyl,C=CCc1ccc(C=O)o1,C=CCc1c[c]c(C=O)o1 + [H],5.216
phenyl,O=Cc1ccc(-c2ccccc2)o1,O=Cc1[c]cc(-c2ccccc2)o1 + [H],5.221
cyanomethyl,N#CCc1ccc(C=O)o1,N#CCc1c[c]c(C=O)o1 + [H],5.225
sulfooxy,O=Cc1ccc(OS(=O)(=O)O)o1,O=Cc1[c]cc(OS(=O)(=O)O)o1 + [H],5.230
H,2-formylfuran (O=Cc1ccco1),O=Cc1[c]cco1 + [H],5.241
chloromethyl,O=Cc1ccc(CCl)o1,O=Cc1[c]cc(CCl)o1 + [H],5.257
dimethoxyphosphoryl,COP(=O)(OC)c1ccc(C=O)o1,COP(=O)(OC)c1c[c]c(C=O)o1 + [H],5.257
phosphono,O=Cc1ccc(P(=O)(O)O)o1,O=Cc1[c]cc(P(=O)(O)O)o1 + [H],5.264

### Proton affinity

substituent,molecule,product,proton affinity (eV)
difluoromethyl,O=C(O)C(NC1CC1)C(F)F,O=C(O)C([NH2+]C1CC1)C(F)F,9.368
H,O=C(O)CNC1CC1,O=C(O)C[NH2+]C1CC1,9.538
carbamoyl,NC(=O)C(NC1CC1)C(=O)O,NC(=O)C([NH2+]C1CC1)C(=O)O,9.623
ethyl,CCC(NC1CC1)C(=O)O,CCC([NH2+]C1CC1)C(=O)O,9.710
2-furyl,O=C(O)C(NC1CC1)c1ccco1,O=C(O)C([NH2+]C1CC1)c1ccco1,9.760
4-aminophenyl,Nc1ccc(C(NC2CC2)C(=O)O)cc1,Nc1ccc(C([NH2+]C2CC2)C(=O)O)cc1,10.000